# Computed effects of one substituent (isolated molecules, 298.15 K, from a machine-learned potential, ±3 kJ/mol)

## Deprotonation enthalpy

| substituent | molecule | product | deprotonation enthalpy (kJ/mol) |
| --- | --- | --- | --- |
| cyano | CC(=O)CNS(=O)(=O)c1cccc(C#N)c1 | CC(=O)C[N-]S(=O)(=O)c1cccc(C#N)c1 | 1379.7 |
| carboxy | CC(=O)CNS(=O)(=O)c1cccc(C(=O)O)c1 | CC(=O)C[N-]S(=O)(=O)c1cccc(C(=O)O)c1 | 1396.6 |
| fluoro | CC(=O)CNS(=O)(=O)c1cccc(F)c1 | CC(=O)C[N-]S(=O)(=O)c1cccc(F)c1 | 1397.3 |
| ethynyl | C#Cc1cccc(S(=O)(=O)NCC(C)=O)c1 | C#Cc1cccc(S(=O)(=O)[N-]CC(C)=O)c1 | 1401.8 |
| hydroxy | CC(=O)CNS(=O)(=O)c1cccc(O)c1 | CC(=O)C[N-]S(=O)(=O)c1cccc(O)c1 | 1403.9 |
| vinyl | C=Cc1cccc(S(=O)(=O)NCC(C)=O)c1 | C=Cc1cccc(S(=O)(=O)[N-]CC(C)=O)c1 | 1410.4 |
| cyclopropyl | CC(=O)CNS(=O)(=O)c1cccc(C2CC2)c1 | CC(=O)C[N-]S(=O)(=O)c1cccc(C2CC2)c1 | 1411.6 |
| methyl | CC(=O)CNS(=O)(=O)c1cccc(C)c1 | CC(=O)C[N-]S(=O)(=O)c1cccc(C)c1 | 1414.0 |

## Hydrolysis of the C(=O)-N bond with O

| substituent | molecule | product | reaction enthalpy (kJ/mol) |
| --- | --- | --- | --- |
| amino | CC(C)(C)CNC(=O)CN | CC(C)(C)CN + NCC(=O)O | 36.5 |
| acetoxy | CC(=O)OCC(=O)NCC(C)(C)C | CC(=O)OCC(=O)O + CC(C)(C)CN | 37.4 |
| dimethylamino | CN(C)CC(=O)NCC(C)(C)C | CC(C)(C)CN + CN(C)CC(=O)O | 41.9 |
| acetyl | CC(=O)CC(=O)NCC(C)(C)C | CC(=O)CC(=O)O + CC(C)(C)CN | 41.9 |
| cyano | CC(C)(C)CNC(=O)CC#N | CC(C)(C)CN + N#CCC(=O)O | 48.5 |
| bromo | CC(C)(C)CNC(=O)CBr | CC(C)(C)CN + O=C(O)CBr | 48.8 |
| fluoro | CC(C)(C)CNC(=O)CF | CC(C)(C)CN + O=C(O)CF | 49.1 |
| methylsulfonyl | CC(C)(C)CNC(=O)CS(C)(=O)=O | CC(C)(C)CN + CS(=O)(=O)CC(=O)O | 50.5 |